**Heats of reaction, calculated (gas phase, 298.15 K, machine-learned potential, ±0.6 kcal/mol)**

reaction	type	heat of reaction (kcal/mol)
CC(Br)c1nc(-c2ccccc2)co1 → C=Cc1nc(-c2ccccc2)co1 + Br (hydrogen bromide)	reverse of the addition of hydrogen bromide to the C=C bond	14.7
CC(O)c1nc(-c2ccccc2)co1 → C=Cc1nc(-c2ccccc2)co1 + O (water)	reverse of the addition of water to the C=C bond	9.3
C=Cc1nc(-c2ccccc2[N+](=O)[O-])co1 + O (water) → C=Cc1nc(-c2ccccc2)co1 + O[N+](=O)[O-] (nitric acid)	reverse of the nitration of the aromatic ring with nitric acid	25.7
C=Cc1nc(-c2ccccc2Cl)co1 + Cl (hydrogen chloride) → C=Cc1nc(-c2ccccc2)co1 + ClCl (chlorine)	reverse of the chlorination of the aromatic ring	28.7
CC (ethane) + CP(C)CN → CC(N)P(C)C + C (methane)	reverse of the exchange of groups with methane	-5.1
CP(C)C(C)(N)Cl + Cl (hydrogen chloride) → CC(N)P(C)C + ClCl (chlorine)	reverse of the chlorination of a saturated carbon	35.8
CC(N)P(C)CCl + Cl (hydrogen chloride) → CC(N)P(C)C + ClCl (chlorine)	reverse of the chlorination of a saturated carbon	27.7
O=CC(Br)C(Br)[N+](=O)[O-] → O=CC=C[N+](=O)[O-] + BrBr (bromine)	reverse of the addition of bromine to the C=C bond	20.6
O=CC(O)C[N+](=O)[O-] → O=CC=C[N+](=O)[O-] + O (water)	reverse of the addition of water to the C=C bond	12.8
O=[N+]([O-])C=CC=NO + O (water) → O=CC=C[N+](=O)[O-] + NO (hydroxylamine)	reverse of the oxime formation	17.1
O=CC1CC=CCC1[N+](=O)[O-] → O=CC=C[N+](=O)[O-] + C=CC=C (1,3-butadiene)	reverse of the Diels-Alder reaction with 1,3-butadiene	43.7